## Car of single atoms of H and N, H13N13, computed

Start (Å):
N -3.39 -0.02 0.06
H -2.35 -0.03 0.03
N -1.37 0.08 0.01
H -0.50 0.00 0.05
N 0.69 -0.10 -0.02
H 1.52 -0.01 0.03
N 2.46 0.01 0.01
H 3.28 0.26 -0.04
N 3.26 1.13 0.07
H 2.45 1.26 0.01
N 1.57 1.46 -0.10
H 1.09 2.25 -0.06
N 0.31 2.61 0.12
H -0.58 2.76 -0.09
N -1.38 2.41 0.03
H -1.71 1.50 0.06
N -2.70 1.34 0.02
H -3.37 0.90 -0.10
N -1.14 -1.03 -0.02
H -2.87 -1.04 0.02
N -2.39 -1.78 0.11
H -1.46 -1.79 -0.04
N 2.94 -1.07 0.03
H 1.07 -0.90 -0.02
N 1.52 -1.82 -0.07
H 2.47 -1.82 0.01

Relaxed: H4N4, H3N3 and 3 H2N2
Energy released: 9142 kJ/mol, ±2%

Relaxed positions (Å):
N (-4.22, 1.68, -0.60); H (-3.21, 1.49, -0.66); N (-2.17, -0.32, 0.43); H (-1.16, -0.47, 0.45); N (1.02, -0.18, 0.17); H (1.83, -0.79, 0.31); N (4.11, -1.06, -0.00); H (5.21, 0.46, -0.66); N (4.42, 0.28, -0.05); H (3.58, 0.79, -0.30); N (1.45, 0.90, -0.30); H (0.64, 1.52, -0.45); N (-1.17, 2.55, -0.54); H (-0.86, 4.02, 0.76); N (-1.52, 3.48, 0.17); H (-2.51, 3.77, 0.21); N (-4.35, 2.87, -0.26); H (-5.36, 3.06, -0.18); N (-2.71, -1.44, 0.60); H (-4.46, -0.55, 0.21); N (-4.06, -1.37, 0.65); H (-4.47, -2.25, 0.41); N (5.07, -1.79, -0.33); H (3.98, -3.31, 0.38); N (4.74, -3.13, -0.27); H (5.57, -3.65, -0.03)

## Heart of single atoms of Na, Na20

Start (Å):
Na -0.04 1.74 0.05
Na 0.80 3.11 -0.09
Na 2.15 3.82 -0.02
Na 3.71 3.89 -0.02
Na 4.93 2.73 -0.05
Na 5.50 1.20 -0.02
Na 4.74 -0.26 -0.03
Na 3.79 -1.49 0.03
Na 2.56 -2.68 0.07
Na 1.33 -3.80 -0.19
Na 0.33 -5.01 -0.00
Na -1.35 -3.83 -0.05
Na -2.56 -2.64 -0.06
Na -3.87 -1.53 0.01
Na -4.93 -0.26 0.02
Na -5.27 1.20 -0.07
Na -4.85 2.76 0.11
Na -3.66 3.80 -0.06
Na -2.02 3.87 -0.04
Na -0.79 3.15 0.13

Relaxed: Na20
Energy released: 7266 kJ/mol, ±2%

Heated to 2200 K, 1.5 ps at each temperature: Na17 and 3 Na

## Spring of single atoms of O and Si, Si11O14

Start (Å):
O 2.84 0.13 -0.01
Si 2.34 1.77 0.29
O 0.75 2.76 0.84
Si -1.09 2.69 1.11
O -2.42 1.62 1.49
O -2.84 -0.23 1.84
Si -2.08 -1.78 2.42
Si -0.59 -2.74 2.61
O 1.33 -2.57 3.06
Si 2.47 -1.25 3.49
O 2.86 0.46 3.80
O 1.96 2.05 4.17
Si 0.30 2.77 4.64
Si -1.46 2.43 4.99
O -2.65 1.06 5.31
O -2.67 -0.58 5.76
Si -1.74 -2.22 6.21
O 0.01 -2.80 6.59
Si 1.78 -2.37 6.80
Si 2.67 -0.84 7.30
O 2.69 0.92 7.73
Si 1.61 2.46 8.00
O -0.17 2.77 8.39
O -1.90 2.12 8.75
O -2.95 0.65 9.21

Relaxed: Si11O12 and O2 (oxygen)
Energy released: 54.2 eV, ±2%

Relaxed positions (Å):
O (2.78, 0.18, 1.57); Si (3.68, 0.92, 2.77); O (2.81, 2.31, 2.98); Si (-0.75, 1.10, 2.41); O (-1.21, 2.32, 3.27); O (-0.53, -0.22, 3.87); Si (-1.14, 0.19, 5.41); Si (1.86, -0.97, 0.90); O (1.03, -1.57, 2.23); Si (0.87, -1.27, 3.81); O (2.09, -0.26, 4.34); O (1.66, 2.86, 5.17); Si (2.27, 3.60, 3.82); Si (-2.27, 2.84, 4.69); O (-2.35, 1.18, 5.24); O (-1.52, -1.17, 6.16); Si (-1.56, -2.66, 6.87); O (-0.04, -3.19, 6.54); Si (1.24, -2.45, 5.78); Si (2.22, -0.17, 6.04); O (0.18, 0.90, 6.12); Si (0.42, 2.60, 6.18); O (-0.93, 3.29, 5.69); O (-4.81, -0.27, 7.00); O (-4.94, -0.84, 5.95)

## Star of single atoms of K, K20

Start (Å):
K (-0.95, 8.77, 0.12); K (-2.10, 5.37, 0.06); K (-3.22, 2.03, -0.14); K (-4.20, -1.14, 0.05); K (-5.34, -4.45, 0.04); K (-6.42, -7.75, -0.05); K (-3.12, -6.86, 0.04); K (-0.36, -4.91, -0.11); K (2.45, -2.88, 0.02); K (5.30, -0.76, -0.05); K (8.12, 1.15, -0.02); K (10.93, 3.35, 0.00); K (5.19, 3.66, 0.00); K (1.69, 3.70, 0.11); K (-5.22, 3.76, -0.01); K (-8.71, 3.76, 0.02); K (-7.96, 1.31, 0.01); K (3.08, -6.99, 0.08); K (5.96, -9.00, 0.01); K (5.31, -4.46, 0.01)

Relaxed: K20
Energy released: 956 kJ/mol, ±2%

Relaxed positions (Å):
K (4.24, 2.54, -3.26); K (-0.03, 3.54, -1.84); K (0.78, -0.44, -4.19); K (-4.01, 3.02, 0.42); K (-4.10, -1.07, 3.00); K (-6.05, -4.30, 0.15); K (-1.98, -5.14, 1.29); K (-1.73, -0.72, -0.42); K (0.68, -2.27, 3.35); K (2.52, 0.12, -0.10); K (6.80, 1.13, 0.21); K (3.56, 4.32, 1.06); K (4.11, 0.75, 3.97); K (-0.22, 2.23, 2.82); K (-3.36, 1.28, -4.15); K (-6.39, -0.33, -1.25); K (-3.07, -3.46, -3.27); K (1.44, -4.05, -1.37); K (2.21, -6.39, 2.38); K (5.04, -3.08, 1.40)

Heated to 2200 K, 1.5 ps at each temperature: K19 and K

## Tree of single atoms of N, N12

Start (Å):
N (-0.01, 0.07, -0.02); N (0.05, 1.33, -0.04); N (0.04, 2.75, 0.00); N (-0.00, 4.06, -0.10); N (0.02, 5.43, 0.08); N (-0.06, 6.88, -0.08); N (-3.01, 2.95, 0.06); N (-1.43, 2.48, -0.13); N (1.54, 2.43, -0.03); N (2.92, 3.06, 0.02); N (-1.94, 5.41, -0.02); N (2.01, 5.40, -0.01)

Relaxed: 5 N2 and 2 N
Energy released: 779 kcal/mol, ±2%

## Wheel of single atoms of Al, Cl and H, Al9H9Cl8

Start (Å):
H 4.64 1.60 -0.05
Al 3.72 3.05 0.04
Cl 2.52 4.22 0.14
H 0.87 4.67 -0.14
Al -0.77 4.73 0.09
Cl -2.57 4.28 0.12
H -3.74 3.13 0.00
Al -4.55 1.76 0.01
Cl -5.01 0.05 0.07
H -4.58 -1.59 -0.01
Al -3.72 -3.14 0.07
Cl -2.44 -4.42 -0.05
H -0.75 -4.74 -0.07
Al 0.94 -4.78 -0.02
Cl 2.53 -4.31 0.05
H 3.78 -3.01 -0.09
Al 4.49 -1.62 -0.03
Cl -3.30 0.01 -0.06
H -1.67 -0.04 -0.17
Al -0.06 -0.10 -0.03
Cl 1.51 0.05 -0.09
H 3.38 0.08 0.03
Al -0.00 -3.36 -0.16
Cl -0.05 -1.78 0.02
H -0.01 1.59 0.07
Al -0.05 3.31 -0.06

Relaxed: Al4H4Cl4, Al4H4Cl3 and AlHCl
Energy released: 7505 kJ/mol, ±2%

Heated to 2200 K, 1.5 ps at each temperature: Al3H2Cl2, AlH2Cl, AlHCl2, AlH2, 2 AlHCl and AlCl